## Proton affinities (calculated, gas phase, 298.15 K, ±0.03 eV)

### COc1nncc2c(C(F)(F)F)nc(C(=O)O)nc12

| ion formed | atom | proton affinity (eV) |
| --- | --- | --- |
| COc1n[nH+]cc2c(C(F)(F)F)nc(C(=O)O)nc12 | N | 9.215 |
| COc1[nH+]ncc2c(C(F)(F)F)nc(C(=O)O)nc12 | N | 9.210 |
| COc1nncc2c(C(F)(F)F)nc(C(=O)O)[nH+]c12 | N | 8.913 |
| COc1nncc2c(C(F)(F)F)[nH+]c(C(=O)O)nc12 | N | 8.765 |
| COc1nncc2c(C(F)(F)F)nc(C(O)=[OH+])nc12 | O | 8.527 |
| C[OH+]c1nncc2c(C(F)(F)F)nc(C(=O)O)nc12 | O | 7.664 |
| COc1nncc2c(C(F)(F)F)nc(C(=O)[OH2+])nc12 | O | 7.551 |

### COC(=O)c1ccc(S(C)(=O)=O)[nH]1

| ion formed | atom | proton affinity (eV) |
| --- | --- | --- |
| COC(=[OH+])c1ccc(S(C)(=O)=O)[nH]1 | O | 8.629 |
| COC(=O)c1ccc(S(C)(=O)=[OH+])[nH]1 | O | 8.465 |
| C[OH+]C(=O)c1ccc(S(C)(=O)=O)[nH]1 | O | 7.652 |